Calculated conformers (isolated molecules, atoms numbered as in the SMILES, hydrogens last, from a machine-learned potential, ±0.1 kcal/mol)

N#CCC(=O)C[C@H](N)O:

conformer: shape, relative energy (kcal/mol)
1: C2-C3-C4-O5 -154°; C3-C4-C6-C7 171°; C4-C6-C7-N8 -177°; C6-C7-N8-H15 178°; C6-C7-O9-H17 -65°; hydrogen bond O9-H···O5 2.13 Å, 0.00
2: C2-C3-C4-O5 -158°; C3-C4-C6-C7 176°; C4-C6-C7-N8 68°; C6-C7-N8-H15 175°; C6-C7-O9-H17 66°; hydrogen bond O9-H···O5 2.23 Å, 0.33
3: C2-C3-C4-O5 -127°; C3-C4-C6-C7 102°; C4-C6-C7-N8 64°; C6-C7-N8-H15 -35°; C6-C7-O9-H17 162°; hydrogen bond N8-H···O5 2.27 Å, 0.54
4: C2-C3-C4-O5 -1°; C3-C4-C6-C7 175°; C4-C6-C7-N8 -178°; C6-C7-N8-H15 -67°; C6-C7-O9-H17 -66°; hydrogen bond O9-H···O5 2.13 Å, 0.85
5: C2-C3-C4-O5 130°; C3-C4-C6-C7 -103°; C4-C6-C7-N8 -179°; C6-C7-N8-H15 -66°; C6-C7-O9-H17 -173°, 1.17

17
N#CCC(=O)C[C@H](N)O conformer 1, 0.00 kcal/mol
N -2.936 2.058 -0.247
C -1.790 2.202 -0.218
C -0.340 2.355 -0.171
C 0.417 1.069 0.167
O 1.503 1.163 0.694
C -0.208 -0.240 -0.220
C 0.723 -1.426 -0.028
N 0.066 -2.612 -0.485
O 1.093 -1.557 1.338
H -0.061 3.116 0.555
H 0.011 2.686 -1.150
H -0.544 -0.180 -1.258
H -1.111 -0.376 0.385
H 1.622 -1.282 -0.633
H 0.688 -3.403 -0.387
H -0.742 -2.799 0.096
H 1.609 -0.775 1.562

17
N#CCC(=O)C[C@H](N)O conformer 2, 0.33 kcal/mol
N -1.726 0.355 -3.241
C -0.695 0.110 -2.780
C 0.597 -0.192 -2.172
C 0.636 -0.055 -0.648
O 1.714 0.106 -0.119
C -0.653 -0.187 0.109
C -0.489 -0.125 1.623
N -0.074 1.194 2.022
O 0.333 -1.187 2.087
H 0.863 -1.224 -2.405
H 1.371 0.448 -2.590
H -1.107 -1.139 -0.179
H -1.334 0.595 -0.231
H -1.460 -0.316 2.076
H -0.050 1.256 3.030
H 0.859 1.388 1.680
H 1.215 -1.026 1.738

17
N#CCC(=O)C[C@H](N)O conformer 3, 0.54 kcal/mol
N 1.494 -1.026 -3.336
C 0.992 -0.214 -2.685
C 0.332 0.774 -1.837
C -0.619 0.115 -0.844
O -1.772 0.474 -0.773
C -0.045 -0.918 0.093
C 0.165 -0.279 1.472
N -1.022 0.166 2.152
O 1.015 0.832 1.241
H 1.090 1.302 -1.255
H -0.225 1.483 -2.445
H 0.908 -1.293 -0.278
H -0.746 -1.746 0.183
H 0.663 -1.006 2.118
H -1.709 0.523 1.499
H -1.444 -0.584 2.680
H 0.924 1.397 2.014

17
N#CCC(=O)C[C@H](N)O conformer 4, 0.85 kcal/mol
N 1.581 3.473 2.308
C 1.059 2.463 2.109
C 0.397 1.184 1.885
C 0.314 0.803 0.410
O 0.748 1.524 -0.456
C -0.346 -0.523 0.131
C -0.522 -0.803 -1.353
N -1.204 -2.050 -1.514
O 0.738 -0.837 -2.007
H -0.613 1.217 2.297
H 0.927 0.396 2.422
H -1.314 -0.552 0.634
H 0.267 -1.311 0.580
H -1.141 -0.018 -1.795
H -0.607 -2.805 -1.198
H -1.387 -2.214 -2.495
H 1.102 0.054 -1.957

C=C[C@H](O/C=C/C(F)F)B(O)O:

1: C1-C2-C3-O4 -136°; C2-C3-O4-C5 168°; C3-O4-C5-C6 0°; C5-C6-C7-F8 121°; C2-C3-B10-O11 -89°, 0.00
2: C1-C2-C3-O4 -145°; C2-C3-O4-C5 71°; C3-O4-C5-C6 -1°; C5-C6-C7-F8 3°; C2-C3-B10-O11 -43°, 0.88
3: C1-C2-C3-O4 -131°; C2-C3-O4-C5 159°; C3-O4-C5-C6 4°; C5-C6-C7-F8 -123°; C2-C3-B10-O11 -66°, 2.40
4: C1-C2-C3-O4 -134°; C2-C3-O4-C5 -179°; C3-O4-C5-C6 -175°; C5-C6-C7-F8 121°; C2-C3-B10-O11 -87°, 6.97

C=C(/C=C/CC(=O)O)SC:

1: C1-C2-C3-C4 167°; C3-C4-C5-C6 -121°; C4-C5-C6-O7 -2°; C5-C6-O8-H17 180°; C1-C2-S9-C10 119°, 0.00
2: C1-C2-C3-C4 167°; C3-C4-C5-C6 -114°; C4-C5-C6-O7 127°; C5-C6-O8-H17 -180°; C1-C2-S9-C10 118°, 0.88
3: C1-C2-C3-C4 -167°; C3-C4-C5-C6 -127°; C4-C5-C6-O7 -14°; C5-C6-O8-H17 179°; C1-C2-S9-C10 -116°, 1.18
4: C1-C2-C3-C4 -169°; C3-C4-C5-C6 -121°; C4-C5-C6-O7 -69°; C5-C6-O8-H17 -178°; C1-C2-S9-C10 -115°, 1.53

C=C(/C=C\CC(=O)O)SC:

1: C1-C2-C3-C4 -57°; C3-C4-C5-C6 -130°; C4-C5-C6-O7 -1°; C5-C6-O8-H17 180°; C1-C2-S9-C10 137°, 0.00
2: C1-C2-C3-C4 -63°; C3-C4-C5-C6 -120°; C4-C5-C6-O7 10°; C5-C6-O8-H17 -178°; C1-C2-S9-C10 136°, 0.10
3: C1-C2-C3-C4 54°; C3-C4-C5-C6 -102°; C4-C5-C6-O7 18°; C5-C6-O8-H17 -177°; C1-C2-S9-C10 -138°, 0.15
4: C1-C2-C3-C4 -66°; C3-C4-C5-C6 -114°; C4-C5-C6-O7 106°; C5-C6-O8-H17 178°; C1-C2-S9-C10 136°, 0.35
5: C1-C2-C3-C4 -123°; C3-C4-C5-C6 -107°; C4-C5-C6-O7 1°; C5-C6-O8-H17 -179°; C1-C2-S9-C10 -136°, 0.57

C[C@H](c1ccn[nH]1)[C@@H]1CS1:

1: C1-C2-C3-C4 114°; C1-C2-C8-C9 147°, 0.00
2: C1-C2-C3-C4 -9°; C1-C2-C8-C9 -85°, 0.37
3: C1-C2-C3-C4 -49°; C1-C2-C8-C9 147°, 1.92
4: C1-C2-C3-C4 158°; C1-C2-C8-C9 -82°, 2.36
5: C1-C2-C3-C4 -69°; C1-C2-C8-C9 31°, 2.96

CP(C)[C@H]1CCCC[C@H]1NO:

1: C1-P2-C4-C5 69°; C8-C9-N10-O11 -76°; C9-N10-O11-H29 126°; P2 on C4 equatorial; N10 on C9 axial, 0.00
2: C1-P2-C4-C5 153°; C8-C9-N10-O11 -163°; C9-N10-O11-H29 -121°; P2 on C4 axial; N10 on C9 equatorial, 0.38
3: C1-P2-C4-C5 -35°; C8-C9-N10-O11 -57°; C9-N10-O11-H29 -121°; P2 on C4 equatorial; N10 on C9 axial, 1.52
4: C1-P2-C4-C5 -58°; C8-C9-N10-O11 -53°; C9-N10-O11-H29 -126°; P2 on C4 equatorial; N10 on C9 axial, 2.88
5: C1-P2-C4-C5 166°; C8-C9-N10-O11 69°; C9-N10-O11-H29 -128°; P2 on C4 equatorial; N10 on C9 axial, 3.70